Geometry, computed (isolated molecules, Å, at the energy minimum)

**C[P@](C[C@H](O)N1CCCCC1)NS(=O)(=O)[C@@H]1C[C@]1(C)F, C12H24FN2O3PS**

44
C[P@](C[C@H](O)N1CCCCC1)NS(=O)(=O)[C@@H]1C[C@]1(C)F
C 1.2542 -0.5914 2.4057
P -0.4265 0.1323 2.3779
C -1.4315 -1.3743 1.9529
C -1.6883 -1.6303 0.4706
O -2.5284 -2.7800 0.3081
N -0.4861 -1.8017 -0.3052
C 0.2292 -3.0486 -0.0192
C 1.5648 -3.0670 -0.7460
C 1.3632 -2.9070 -2.2474
C 0.5371 -1.6588 -2.5288
C -0.7631 -1.6898 -1.7438
N -0.2572 0.9097 0.8378
S -1.3476 1.9905 0.2990
O -2.4908 1.9536 1.1575
O -1.4881 1.7790 -1.1081
C -0.5837 3.5480 0.5656
C -0.6078 4.5588 -0.5695
C 0.6726 3.9372 -0.1502
C 1.7444 4.6893 0.5688
F 1.2000 3.0093 -1.0083
H 1.3199 -1.2860 3.2436
H 1.9764 0.2075 2.5662
H 1.4950 -1.1160 1.4825
H -2.4038 -1.2489 2.4327
H -0.9642 -2.2446 2.4163
H -2.2019 -0.7607 0.0532
H -3.4180 -2.5438 0.5786
H 0.3852 -3.1301 1.0557
H -0.3709 -3.9136 -0.3286
H 2.0830 -4.0005 -0.5215
H 2.1883 -2.2490 -0.3748
H 0.8332 -3.7828 -2.6327
H 2.3235 -2.8605 -2.7618
H 1.1030 -0.7681 -2.2425
H 0.3134 -1.5726 -3.5928
H -1.3239 -0.7686 -1.9054
H -1.3828 -2.5313 -2.0809
H 0.0838 0.3165 0.0820
H -0.7148 3.8807 1.5854
H -1.0300 4.1869 -1.4915
H -0.7992 5.5921 -0.3241
H 1.3034 5.4159 1.2481
H 2.3635 4.0022 1.1428
H 2.3717 5.2165 -0.1478

Rotational constants (GHz): 0.432, 0.199, 0.180

**O=[N+]([O-])c1ccc([C@H]2C=C2c2ccncc2)cc1, C14H10N2O2**

28
O=[N+]([O-])c1ccc([C@H]2C=C2c2ccncc2)cc1
O -2.6887 1.5104 4.8139
N -2.5690 1.9171 3.6672
O -2.8766 3.0391 3.2913
C -2.0180 0.9932 2.6712
C -1.6264 -0.2730 3.0744
C -1.1069 -1.1384 2.1219
C -0.9834 -0.7509 0.7866
C -0.4206 -1.7057 -0.2079
C -0.9153 -1.7227 -1.6343
C 0.2612 -1.2067 -1.4526
C 1.4443 -0.5299 -1.9278
C 2.4099 -0.0787 -1.0314
C 3.5299 0.5758 -1.5308
N 3.7429 0.7965 -2.8295
C 2.8101 0.3563 -3.6814
C 1.6549 -0.3021 -3.2887
C -1.3883 0.5347 0.4168
C -1.9060 1.4148 1.3544
H -1.7312 -0.5609 4.1085
H -0.7944 -2.1312 2.4179
H -0.0797 -2.6412 0.2293
H -1.7473 -1.9724 -2.2656
H 2.2852 -0.2316 0.0314
H 4.2931 0.9397 -0.8555
H 3.0008 0.5426 -4.7300
H 0.9338 -0.6357 -4.0213
H -1.2943 0.8498 -0.6136
H -2.2199 2.4110 1.0856

Rotational constants (GHz): 0.972, 0.182, 0.169

**C=C[C@H](C=O)CO, C5H8O2**

15
C=C[C@H](C=O)CO
C -0.6571 -2.2309 0.3273
C -0.0444 -1.1652 -0.1856
C -0.1948 0.2305 0.3516
C -1.1558 0.9910 -0.5371
O -0.8715 2.0027 -1.1355
C 1.1367 0.9665 0.4701
O 1.8014 1.0696 -0.7723
H -1.2978 -2.1511 1.1961
H -0.5248 -3.2127 -0.1030
H 0.5976 -1.2655 -1.0521
H -0.6709 0.1716 1.3369
H -2.1632 0.5499 -0.6282
H 0.9659 1.9547 0.9044
H 1.7982 0.4114 1.1321
H 1.2805 1.6775 -1.3047

Rotational constants (GHz): 3.691, 2.092, 1.552

**C#CC[C@](O)(CNC(C)=O)OC, C8H13NO3**

25
C#CC[C@](O)(CNC(C)=O)OC
C -0.7603 0.8129 -3.6859
C -0.1732 1.2095 -2.7108
C 0.5380 1.6713 -1.5242
C 0.3125 0.7911 -0.2865
O 0.9127 1.4889 0.7608
C 0.9419 -0.5897 -0.5032
N 0.4751 -1.6134 0.4082
C 0.7774 -1.6068 1.7219
C 0.1905 -2.7177 2.5495
O 1.5026 -0.7516 2.2230
O -1.0503 0.5364 -0.0483
C -1.8473 1.6950 0.1326
H -1.2779 0.4726 -4.5479
H 0.2378 2.6877 -1.2714
H 1.6104 1.7037 -1.7171
H 1.1846 0.8380 1.4323
H 2.0218 -0.4882 -0.4027
H 0.7105 -0.9248 -1.5119
H -0.2705 -2.2094 0.1006
H -0.4669 -2.2796 3.2971
H 1.0005 -3.2206 3.0717
H -0.3642 -3.4423 1.9584
H -1.3885 2.3738 0.8504
H -2.0146 2.2116 -0.8147
H -2.8024 1.3513 0.5179

Rotational constants (GHz): 1.663, 0.563, 0.535

**C=C(C)c1ccc(CC(=O)O)o1, C9H10O3**

22
C=C(C)c1ccc(CC(=O)O)o1
C 1.1625 2.4375 -0.8680
C 0.0532 1.8180 -1.2914
C -0.7229 2.2810 -2.4892
C -0.4724 0.6451 -0.6157
C -1.5587 -0.1397 -0.8641
C -1.5684 -1.1525 0.1449
C -0.4906 -0.9120 0.9310
C 0.0744 -1.5900 2.1180
C 1.3402 -2.3603 1.8167
O 1.7828 -2.6027 0.7291
O 1.9255 -2.7752 2.9605
O 0.1861 0.1807 0.4862
H 1.5361 3.3075 -1.3882
H 1.7094 2.0838 -0.0071
H -0.2568 3.1606 -2.9258
H -1.7485 2.5314 -2.2163
H -0.7672 1.4999 -3.2488
H -2.2612 -0.0108 -1.6680
H -2.2750 -1.9543 0.2658
H -0.6511 -2.2976 2.5190
H 0.2927 -0.8776 2.9141
H 2.7098 -3.2728 2.6974

Rotational constants (GHz): 2.099, 0.493, 0.438

**CC(=O)[C@]1(N(C)C)CNCCC[C@H]1C#C[C@@]12CCO[C@H]1CC2, C18H28N2O2**

50
CC(=O)[C@]1(N(C)C)CNCCC[C@H]1C#C[C@@]12CCO[C@H]1CC2
C 1.6849 2.3598 0.3657
C 0.2136 2.6822 0.4088
O -0.1689 3.8061 0.6503
C -0.7993 1.5463 0.1086
N -0.4973 1.0844 -1.2571
C -1.1891 -0.1196 -1.6941
C -0.6595 2.1295 -2.2591
C -2.2111 2.1273 0.2501
N -2.5827 2.3691 1.6391
C -3.4694 1.3615 2.1960
C -2.6917 0.1257 2.6126
C -1.8042 -0.4530 1.5144
C -0.5671 0.4210 1.1747
C 0.5589 -0.4394 0.8081
C 1.4360 -1.1850 0.4440
C 2.4971 -2.0350 -0.0922
C 2.4330 -3.4110 0.5610
C 1.2000 -3.9901 -0.2356
O 0.9844 -3.1943 -1.4400
C 2.1767 -2.4552 -1.5065
C 2.5819 -1.0616 -2.0147
C 3.5550 -1.0919 -0.7745
H 1.9550 1.7239 1.2085
H 1.9199 1.8016 -0.5383
H 2.2449 3.2891 0.4137
H -2.2807 -0.0026 -1.7495
H -0.9453 -0.9621 -1.0545
H -0.8337 -0.3640 -2.6950
H -1.7086 2.3853 -2.4599
H -0.2172 1.7825 -3.1925
H -0.1428 3.0396 -1.9576
H -2.9256 1.4504 -0.2326
H -2.2378 3.0707 -0.2898
H -2.9789 3.2904 1.7311
H -4.2527 1.0700 1.4788
H -3.9687 1.7843 3.0681
H -2.0670 0.3752 3.4735
H -3.3977 -0.6426 2.9361
H -2.3924 -0.6526 0.6182
H -1.4250 -1.4171 1.8535
H -0.3109 0.9452 2.0999
H 2.2427 -3.4086 1.6314
H 3.3317 -3.9888 0.3523
H 1.3784 -5.0248 -0.5270
H 0.2855 -3.9308 0.3501
H 2.9871 -3.1254 -1.8260
H 1.8052 -0.3123 -1.8726
H 3.0189 -0.9976 -3.0071
H 4.4872 -1.6037 -1.0046
H 3.7475 -0.1517 -0.2678

Rotational constants (GHz): 0.477, 0.203, 0.177